Enthalpies of isomers (computed, isolated molecules, 298.15 K)

**C7H7F3OS (±2 kJ/mol)**

isomer: ΔH relative to the lowest isomer listed (kJ/mol)
O[C@H](CC(F)(F)F)c1cccs1: 0.0
FC(F)(F)OCCc1cccs1: 4.9
OCCc1ccc(C(F)(F)F)s1: 17.5
FC(F)(F)O/C=C/C=C/C=C/S: 131.4
C#C[C@H]1COCS[C@@H]1C(F)(F)F: 205.2

**C13H23NO3S (±1.2 kJ/mol)**

CO[C@H]1CC[C@H](/C=N/O)[C@@H]2CCSCOC[C@@H]2C1: 0.0
CO[C@H]1CC[C@H](/C=N/O)[C@H]2CCSCOC[C@H]2C1: 0.4
CO[C@H]1CC[C@H](/C=N\O)[C@H]2CCSCOC[C@@H]2C1: 3.3
CO[C@H]1CC[C@H](/C=N\O)[C@@H]2CCSCOC[C@H]2C1: 5.2

**C9H17NO2 (±0.9 kJ/mol)**

CC[C@H]1CCC[C@@H](NC(C)=O)O1: 0.0
CC[C@H]1CCC[C@H](NC(C)=O)O1: 7.0

**C6H12N2 (±0.8 kJ/mol)**

C1C[C@H]2N[C@H]2CCN1: 0.0
C1C[C@H]2N[C@@H]2CCN1: 64.8